Computed electron affinities of radicals (gas phase, 298.15 K, machine-learned potential, ±1.9 kJ/mol)

radical: anion | electron affinity (kJ/mol)
O=C([CH]F)SCCl: O=C([CH-]F)SCCl | 237.9
[O]CCC(=O)SCBr: O=C(CC[O-])SCBr | 252.4
O=C([CH]CO)SCBr: O=C([CH-]CO)SCBr | 264.7
O=C([CH]CF)SCc1ccc(C(F)(F)F)cc1: O=C([CH-]CF)SCc1ccc(C(F)(F)F)cc1 | 273.4